Computed tautomeric equilibria (isolated molecules, 298.15 K, from a machine-learned potential, ±0.02 eV)

{"tautomer_a": "CC(=NO)c1ccccc1", "tautomer_b": "CC(N=O)c1ccccc1", "delta_h_a_to_b_ev": 0.810, "delta_g_a_to_b_ev": 0.804, "b_at_equilibrium": "<1"}
{"tautomer_a": "CSC=C(O)OCC1CC1", "tautomer_b": "CSCC(=O)OCC1CC1", "delta_h_a_to_b_ev": -1.152, "delta_g_a_to_b_ev": -1.131, "b_at_equilibrium": ">99"}
{"tautomer_a": "C=C(O)Oc1cc(C(C)(C)C)[nH]c(=S)c1", "tautomer_b": "CC(=O)Oc1cc(S)nc(C(C)(C)C)c1", "delta_h_a_to_b_ev": -1.120, "delta_g_a_to_b_ev": -1.157, "b_at_equilibrium": ">99"}
{"tautomer_a": "C=C(O)Oc1cc(S)nc(C(C)(C)C)c1", "tautomer_b": "CC(=O)Oc1cc(S)nc(C(C)(C)C)c1", "delta_h_a_to_b_ev": -1.063, "delta_g_a_to_b_ev": -1.088, "b_at_equilibrium": ">99"}
{"tautomer_a": "CC(=O)Oc1cc(C(C)(C)C)[nH]c(=S)c1", "tautomer_b": "CC(=O)Oc1cc(S)nc(C(C)(C)C)c1", "delta_h_a_to_b_ev": -0.048, "delta_g_a_to_b_ev": -0.063, "b_at_equilibrium": 92}
{"tautomer_a": "CS(=O)(=O)CCN=O", "tautomer_b": "CS(=O)(=O)CC=NO", "delta_h_a_to_b_ev": -0.674, "delta_g_a_to_b_ev": -0.651, "b_at_equilibrium": ">99"}
{"tautomer_a": "CC(C)(C)CC=CO", "tautomer_b": "CC(C)(C)CCC=O", "delta_h_a_to_b_ev": -0.320, "delta_g_a_to_b_ev": -0.340, "b_at_equilibrium": ">99"}
{"tautomer_a": "CC(C)CN=C(O)c1cccc(Br)c1", "tautomer_b": "CC(C)CNC(=O)c1cccc(Br)c1", "delta_h_a_to_b_ev": -0.573, "delta_g_a_to_b_ev": -0.570, "b_at_equilibrium": ">99"}
{"tautomer_a": "[O-][N+](O)=C1CCC(c2ccc(F)cc2)CC1", "tautomer_b": "O=[N+]([O-])C1CCC(c2ccc(F)cc2)CC1", "delta_h_a_to_b_ev": -0.525, "delta_g_a_to_b_ev": -0.524, "b_at_equilibrium": ">99"}
{"tautomer_a": "C=C(O)Oc1cnc(OC)cn1", "tautomer_b": "COc1cnc(OC(C)=O)cn1", "delta_h_a_to_b_ev": -0.996, "delta_g_a_to_b_ev": -1.040, "b_at_equilibrium": ">99"}